# Reaction thermochemistry, computed (isolated molecules, 298.15 K, ±0.03 eV)

{"reaction": "OB(O)c1cncnc1 + O[N+](=O)[O-] ⇌ O=[N+]([O-])c1ncncc1B(O)O + O", "heat_of_reaction_ev": -1.189, "gibbs_energy_of_reaction_ev": -1.133}
{"reaction": "OB(O)c1cncnc1 + O[N+](=O)[O-] ⇌ O=[N+]([O-])c1ncc(B(O)O)cn1 + O", "heat_of_reaction_ev": -1.072, "gibbs_energy_of_reaction_ev": -1.019}
{"reaction": "OB(O)c1cncnc1 + ClCl ⇌ OB(O)c1cnc(Cl)nc1 + Cl", "heat_of_reaction_ev": -1.315, "gibbs_energy_of_reaction_ev": -1.294}
{"reaction": "OB(O)c1cncnc1 + ClCl ⇌ OB(O)c1cncnc1Cl + Cl", "heat_of_reaction_ev": -1.222, "gibbs_energy_of_reaction_ev": -1.205}
{"reaction": "O=C(O)c1ccnc(C(F)(F)F)n1 + O[N+](=O)[O-] ⇌ O=C(O)c1nc(C(F)(F)F)ncc1[N+](=O)[O-] + O", "heat_of_reaction_ev": -0.676, "gibbs_energy_of_reaction_ev": -0.625}
{"reaction": "O=C(O)c1ccnc(C(F)(F)F)n1 + ClCl ⇌ O=C(O)c1cc(Cl)nc(C(F)(F)F)n1 + Cl", "heat_of_reaction_ev": -1.254, "gibbs_energy_of_reaction_ev": -1.231}
{"reaction": "O=C(O)c1ccnc(C(F)(F)F)n1 ⇌ FC(F)(F)c1ncccn1 + O=C=O", "heat_of_reaction_ev": -0.256, "gibbs_energy_of_reaction_ev": -0.734}
{"reaction": "O=C(O)c1ccnc(C(F)(F)F)n1 + CN ⇌ CNC(=O)c1ccnc(C(F)(F)F)n1 + O", "heat_of_reaction_ev": -0.517, "gibbs_energy_of_reaction_ev": -0.501}
{"reaction": "O=C(O)c1ccnc(C(F)(F)F)n1 + ClCl ⇌ O=C(O)c1nc(C(F)(F)F)ncc1Cl + Cl", "heat_of_reaction_ev": -0.968, "gibbs_energy_of_reaction_ev": -0.949}
{"reaction": "O=C(O)c1ccnc(C(F)(F)F)n1 + CO ⇌ COC(=O)c1ccnc(C(F)(F)F)n1 + O", "heat_of_reaction_ev": -0.139, "gibbs_energy_of_reaction_ev": -0.098}
{"reaction": "O=C(O)c1ccnc(C(F)(F)F)n1 + C ⇌ Cc1nccc(C(=O)O)n1 + FC(F)F", "heat_of_reaction_ev": -0.131, "gibbs_energy_of_reaction_ev": -0.237}
{"reaction": "C=CC1CCCC1Cc1ccccc1 + ClCl ⇌ C=CC1CCCC1Cc1ccccc1Cl + Cl", "heat_of_reaction_ev": -1.312, "gibbs_energy_of_reaction_ev": -1.270}
{"reaction": "C=CC1CCCC1Cc1ccccc1 + Br ⇌ BrCCC1CCCC1Cc1ccccc1", "heat_of_reaction_ev": -0.751, "gibbs_energy_of_reaction_ev": -0.222}
{"reaction": "C=CC1CCCC1Cc1ccccc1 + Cl ⇌ ClCCC1CCCC1Cc1ccccc1", "heat_of_reaction_ev": -0.646, "gibbs_energy_of_reaction_ev": -0.126}
{"reaction": "C=CC1CCCC1Cc1ccccc1 + ClCl ⇌ C=CC1CCC(Cl)C1Cc1ccccc1 + Cl", "heat_of_reaction_ev": -1.335, "gibbs_energy_of_reaction_ev": -1.279}
{"reaction": "C=CC1CCCC1Cc1ccccc1 + C ⇌ C=C + CC1CCCC1Cc1ccccc1", "heat_of_reaction_ev": 0.251, "gibbs_energy_of_reaction_ev": 0.214}
{"reaction": "C=CC1CCCC1Cc1ccccc1 + C=CC=C ⇌ C1=CCC(C2CCCC2Cc2ccccc2)CC1", "heat_of_reaction_ev": -1.673, "gibbs_energy_of_reaction_ev": -0.973}
{"reaction": "C=CC1CCCC1Cc1ccccc1 + Cl ⇌ CC(Cl)C1CCCC1Cc1ccccc1", "heat_of_reaction_ev": -0.734, "gibbs_energy_of_reaction_ev": -0.222}
{"reaction": "C=CC1CCCC1Cc1ccccc1 + Br ⇌ CC(Br)C1CCCC1Cc1ccccc1", "heat_of_reaction_ev": -0.890, "gibbs_energy_of_reaction_ev": -0.351}
{"reaction": "CCCCc1cccc(N)c1 + O[N+](=O)[O-] ⇌ CCCCc1cccc(N)c1[N+](=O)[O-] + O", "heat_of_reaction_ev": -1.274, "gibbs_energy_of_reaction_ev": -1.182}
{"reaction": "CCCCc1cccc(N)c1 + ClCl ⇌ CCCCc1cc(N)ccc1Cl + Cl", "heat_of_reaction_ev": -1.298, "gibbs_energy_of_reaction_ev": -1.275}
{"reaction": "CCCCc1cccc(N)c1 + O[N+](=O)[O-] ⇌ CCCCc1cc(N)ccc1[N+](=O)[O-] + O", "heat_of_reaction_ev": -1.302, "gibbs_energy_of_reaction_ev": -1.225}
{"reaction": "CCCCc1cccc(N)c1 + ClCl ⇌ CCCCc1cc(N)cc(Cl)c1 + Cl", "heat_of_reaction_ev": -1.302, "gibbs_energy_of_reaction_ev": -1.274}
{"reaction": "CCCCc1cccc(N)c1 + C ⇌ CCCC + Cc1cccc(N)c1", "heat_of_reaction_ev": 0.129, "gibbs_energy_of_reaction_ev": 0.024}
{"reaction": "CCCCc1cccc(N)c1 + ClCl ⇌ Nc1cccc(CCCCCl)c1 + Cl", "heat_of_reaction_ev": -1.268, "gibbs_energy_of_reaction_ev": -1.214}
{"reaction": "CCCCc1cccc(N)c1 + ClCl ⇌ CCC(Cl)Cc1cccc(N)c1 + Cl", "heat_of_reaction_ev": -1.406, "gibbs_energy_of_reaction_ev": -1.370}